## Computed geometry (gas phase, Å, at the energy minimum)

### CS(=O)(=O)OCCN, C3H9NO3S

17
C3H9NO3S
C -1.997 -1.943 0.075
S -1.255 -0.360 0.209
O -1.979 0.590 -0.571
O -1.001 -0.083 1.586
O 0.109 -0.691 -0.510
C 0.833 0.420 -1.111
C 1.298 1.424 -0.082
N 2.133 0.772 0.918
H -1.343 -2.672 0.543
H -2.942 -1.882 0.607
H -2.156 -2.167 -0.974
H 1.680 -0.067 -1.582
H 0.188 0.883 -1.855
H 1.898 2.160 -0.619
H 0.431 1.947 0.334
H 1.546 0.203 1.517
H 2.558 1.467 1.514

Rotational constants (GHz): 3.278, 1.251, 1.177

### C=C(C)[C@H]1O[C@H]1C(F)F, C6H8F2O

17
C6H8F2O
C 0.271 -0.349 -1.890
C -0.549 -0.290 -0.841
C -1.844 0.464 -0.827
C -0.236 -1.003 0.425
O 1.065 -1.564 0.586
C 0.695 -0.482 1.434
C 1.438 0.793 1.199
F 0.703 1.827 1.692
F 2.607 0.773 1.886
H 1.190 -0.915 -1.842
H 0.029 0.165 -2.809
H -2.046 0.910 -1.798
H -2.674 -0.196 -0.572
H -1.819 1.256 -0.077
H -1.034 -1.635 0.805
H 0.552 -0.731 2.480
H 1.651 0.977 0.150

Rotational constants (GHz): 2.507, 1.140, 0.981

### C=C(C)[C@H]1O[C@@H]1C(F)F, C6H8F2O

17
C6H8F2O
C 0.191 -0.594 2.194
C 0.708 -0.310 0.999
C 2.059 0.304 0.792
C -0.048 -0.583 -0.249
O -1.384 -1.079 -0.126
C -1.205 0.239 -0.619
C -1.605 0.448 -2.050
F -1.217 1.695 -2.428
F -0.990 -0.438 -2.865
H -0.788 -1.044 2.279
H 0.741 -0.381 3.099
H 2.692 -0.348 0.188
H 1.976 1.253 0.259
H 2.556 0.482 1.742
H 0.509 -1.037 -1.061
H -1.516 1.033 0.052
H -2.680 0.361 -2.207

Rotational constants (GHz): 3.027, 0.935, 0.846

### CS(=O)(=O)[C@H]1CC[C@H](B(O)O)C1, C6H13BO4S

25
C6H13BO4S
C -3.219 0.374 0.890
S -2.286 0.151 -0.596
O -3.070 -0.662 -1.481
O -1.835 1.444 -1.035
C -0.868 -0.795 -0.083
C -0.067 -1.203 -1.341
C 1.383 -0.850 -1.002
C 1.256 0.410 -0.128
B 2.595 0.779 0.614
O 3.418 1.806 0.246
O 2.984 0.007 1.668
C 0.097 0.024 0.799
H -3.509 -0.599 1.276
H -4.099 0.941 0.597
H -2.635 0.933 1.614
H -1.277 -1.662 0.437
H -0.216 -2.251 -1.586
H -0.396 -0.616 -2.199
H 1.843 -1.650 -0.417
H 1.989 -0.697 -1.895
H 0.917 1.230 -0.769
H 3.077 2.313 -0.491
H 3.828 0.290 2.026
H -0.378 0.893 1.251
H 0.468 -0.611 1.604

Rotational constants (GHz): 1.772, 0.426, 0.409

### CS(=O)(=O)[C@H]1CC[C@@H](B(O)O)C1, C6H13BO4S

25
C6H13BO4S
C -3.167 0.283 -0.494
S -1.588 0.831 -1.062
O -1.679 1.076 -2.471
O -1.169 1.905 -0.192
C -0.511 -0.552 -0.788
C 0.882 -0.245 -1.365
C 1.815 -1.016 -0.435
C 1.213 -0.770 0.963
B 1.724 0.612 1.554
O 1.113 1.815 1.431
O 2.916 0.567 2.223
C -0.305 -0.877 0.711
H -3.105 0.013 0.556
H -3.837 1.129 -0.629
H -3.490 -0.555 -1.105
H -0.974 -1.380 -1.324
H 1.088 0.825 -1.294
H 0.959 -0.529 -2.411
H 1.779 -2.081 -0.677
H 2.852 -0.692 -0.520
H 1.540 -1.550 1.653
H 0.298 1.843 0.909
H 3.181 1.445 2.510
H -0.658 -1.890 0.905
H -0.877 -0.208 1.355

Rotational constants (GHz): 1.559, 0.552, 0.501

### C#C[C@]12CNCCC[C@H]1[C@H](OCN1CCOC1)[C@@H]2NO, C14H23N3O3

43
C14H23N3O3
C -2.963 -1.257 -0.174
C -2.230 -0.467 0.369
C -1.333 0.454 1.051
C -2.075 1.704 1.513
N -2.366 2.602 0.405
C -1.353 3.628 0.200
C -0.087 3.101 -0.461
C 0.647 2.019 0.330
C -0.008 0.652 0.238
C 0.671 -0.428 1.115
O 0.635 -1.733 0.570
C 1.781 -2.076 -0.152
N 1.926 -1.254 -1.348
C 0.916 -1.608 -2.352
C 1.544 -2.790 -3.120
O 2.928 -2.771 -2.768
C 3.145 -1.555 -2.052
C -0.465 -0.271 2.138
N -0.901 -1.472 2.791
O -2.107 -1.124 3.506
H -3.621 -1.937 -0.656
H -1.470 2.206 2.282
H -3.004 1.393 1.988
H -3.262 3.041 0.550
H -1.785 4.398 -0.440
H -1.074 4.111 1.151
H 0.585 3.949 -0.608
H -0.340 2.711 -1.450
H 1.660 1.911 -0.065
H 0.753 2.331 1.374
H -0.100 0.360 -0.804
H 1.682 -0.200 1.467
H 1.670 -3.141 -0.379
H 2.680 -1.927 0.455
H 0.763 -0.755 -3.013
H -0.028 -1.849 -1.870
H 1.428 -2.677 -4.198
H 1.133 -3.753 -2.820
H 3.361 -0.746 -2.756
H 3.987 -1.698 -1.378
H -0.189 0.458 2.901
H -1.222 -2.116 2.074
H -1.910 -1.425 4.395

Rotational constants (GHz): 0.497, 0.235, 0.195